Tautomers (computed, isolated molecules, 298.15 K, ±0.018 eV)

tautomer A: tautomer B, ΔH (A to B) (eV), ΔG (A to B) (eV)
- NC(=O)CC(O)C(O)F: N=C(O)CC(O)C(O)F, 0.596, 0.588
- NC(=O)CC(O)C(O)F: NC(O)=CC(O)C(O)F, 1.021, 1.000
- C=CNC(C#N)C(=O)O: C=CNC(C#N)=C(O)O, 0.514, 0.528
- C=CNC(C#N)C(=O)O: CC=NC(C#N)=C(O)O, 0.071, 0.075
- C=CNC(C#N)C(=O)O: CC=NC(C#N)C(=O)O, -0.231, -0.233